**Calculated bond strengths (isolated molecules, 298.15 K, ±0.6 kcal/mol)**

FC(F)(F)c1ccccc1Br

| bond | radicals formed | bond dissociation enthalpy (kcal/mol) |
| --- | --- | --- |
| C-F | fluorine atom ([F]) + F[C](F)c1ccccc1Br | 119.8 |
| C-C | F[C](F)F + Brc1[c]cccc1 | 108.2 |
| C-Br | FC(F)(F)c1[c]cccc1 + bromine atom ([Br]) | 79.8 |
| C-H | FC(F)(F)c1[c]cccc1Br + hydrogen atom ([H]) | 113.8 |
| C-H | FC(F)(F)c1c[c]ccc1Br + hydrogen atom ([H]) | 113.9 |
| C-H | FC(F)(F)c1cc[c]cc1Br + hydrogen atom ([H]) | 113.2 |
| C-H | FC(F)(F)c1ccc[c]c1Br + hydrogen atom ([H]) | 114.3 |

O=C(NCF)Nc1ccc(C(F)(F)F)cc1

| bond | radicals formed | bond dissociation enthalpy (kcal/mol) |
| --- | --- | --- |
| C-N | O=[C]Nc1ccc(C(F)(F)F)cc1 + [NH]CF | 94.0 |
| C-N | [NH]C(=O)Nc1ccc(C(F)(F)F)cc1 + [CH2]F | 95.9 |
| C-F | [CH2]NC(=O)Nc1ccc(C(F)(F)F)cc1 + fluorine atom ([F]) | 110.3 |
| C-N | O=[C]NCF + [NH]c1ccc(C(F)(F)F)cc1 | 83.6 |
| C-N | [NH]C(=O)NCF + FC(F)(F)c1cc[c]cc1 | 106.9 |
| C-C | O=C(NCF)Nc1cc[c]cc1 + F[C](F)F | 111.7 |
| C-F | O=C(NCF)Nc1ccc([C](F)F)cc1 + fluorine atom ([F]) | 119.6 |
| N-H | O=C([N]CF)Nc1ccc(C(F)(F)F)cc1 + hydrogen atom ([H]) | 103.6 |
| C-H | O=C(N[CH]F)Nc1ccc(C(F)(F)F)cc1 + hydrogen atom ([H]) | 98.5 |
| N-H | O=C([N]c1ccc(C(F)(F)F)cc1)NCF + hydrogen atom ([H]) | 93.7 |
| C-H | O=C(NCF)Nc1[c]cc(C(F)(F)F)cc1 + hydrogen atom ([H]) | 113.8 |
| C-H | O=C(NCF)Nc1c[c]c(C(F)(F)F)cc1 + hydrogen atom ([H]) | 114.2 |

NCc1nc(Cl)c[nH]1

| bond | radicals formed | bond dissociation enthalpy (kcal/mol) |
| --- | --- | --- |
| C-N | amino radical ([NH2]) + [CH2]c1nc(Cl)c[nH]1 | 75.1 |
| C-C | [CH2]N + Clc1c[nH][c]n1 | 104.8 |
| C-Cl | NCc1n[c]c[nH]1 + chlorine atom ([Cl]) | 100.3 |
| N-H | [NH]Cc1nc(Cl)c[nH]1 + hydrogen atom ([H]) | 99.9 |
| C-H | N[CH]c1nc(Cl)c[nH]1 + hydrogen atom ([H]) | 81.5 |
| C-H | NCc1nc(Cl)[c][nH]1 + hydrogen atom ([H]) | 121.9 |
| N-H | NCC1=NC(Cl)=C[N]1 + hydrogen atom ([H]) | 92.4 |

COP(=O)(OC)Oc1ncccc1S(C)(=O)=O

| bond | radicals formed | bond dissociation enthalpy (kcal/mol) |
| --- | --- | --- |
| C-O | methyl radical ([CH3]) + COP([O])(=O)Oc1ncccc1S(C)(=O)=O | 93.8 |
| O-P | methoxy radical (C[O]) + CO[P](=O)Oc1ncccc1S(C)(=O)=O | 113.3 |
| O-P | CO[P](=O)OC + CS(=O)(=O)c1cccnc1[O] | 99.4 |
| C-O | COP([O])(=O)OC + CS(=O)(=O)c1[c]nccc1 | 106.4 |
| C-S | COP(=O)(OC)Oc1[c]cccn1 + C[S](=O)=O | 83.9 |
| C-S | COP(=O)(OC)Oc1ncccc1[S](=O)=O + methyl radical ([CH3]) | 74.1 |
| C-H | [CH2]OP(=O)(OC)Oc1ncccc1S(C)(=O)=O + hydrogen atom ([H]) | 100.9 |
| C-H | COP(=O)(OC)Oc1n[c]ccc1S(C)(=O)=O + hydrogen atom ([H]) | 109.0 |
| C-H | COP(=O)(OC)Oc1nc[c]cc1S(C)(=O)=O + hydrogen atom ([H]) | 115.3 |
| C-H | COP(=O)(OC)Oc1ncc[c]c1S(C)(=O)=O + hydrogen atom ([H]) | 115.4 |
| C-H | [CH2]S(=O)(=O)c1cccnc1OP(=O)(OC)OC + hydrogen atom ([H]) | 104.5 |